Conformers, computed (gas phase, atoms numbered as in the SMILES, hydrogens last, machine-learned potential, ±0.4 kJ/mol):

CO[C@H]1C[C@H](C(=O)N[C@@]2(C(F)(F)F)CO2)CO1

| conformer | shape | ΔE (kJ/mol) |
| --- | --- | --- |
| 1 | C1-O2-C3-C4 177°; C4-C5-C6-O7 103°; C5-C6-N8-C9 173°; C6-N8-C9-C10 -106°; N8-C9-C10-F11 180°; hydrogen bond N8-H···O17 2.08 Å | 0.0 |
| 2 | C1-O2-C3-C4 -179°; C4-C5-C6-O7 -67°; C5-C6-N8-C9 179°; C6-N8-C9-C10 -108°; N8-C9-C10-F11 180° | 6.4 |
| 3 | C1-O2-C3-C4 180°; C4-C5-C6-O7 -38°; C5-C6-N8-C9 173°; C6-N8-C9-C10 -104°; N8-C9-C10-F11 59° | 6.6 |
| 4 | C1-O2-C3-C4 178°; C4-C5-C6-O7 105°; C5-C6-N8-C9 177°; C6-N8-C9-C10 59°; N8-C9-C10-F11 -94°; hydrogen bond N8-H···O17 2.09 Å | 20.5 |

CO[C@H]1C[C@@H](C(=O)N[C@@]2(C(F)(F)F)CO2)CO1

| conformer | shape | ΔE (kJ/mol) |
| --- | --- | --- |
| 1 | C1-O2-C3-C4 -177°; C4-C5-C6-O7 -138°; C5-C6-N8-C9 173°; C6-N8-C9-C10 -108°; N8-C9-C10-F11 59°; hydrogen bond N8-H···O2 1.91 Å | 0.0 |
| 2 | C1-O2-C3-C4 178°; C4-C5-C6-O7 139°; C5-C6-N8-C9 180°; C6-N8-C9-C10 -105°; N8-C9-C10-F11 -60° | 20.4 |

CO[C@H]1C[C@@H](C(=O)O)[C@H](C(F)F)C1

| conformer | shape | ΔE (kJ/mol) |
| --- | --- | --- |
| 1 | C1-O2-C3-C4 176°; C4-C5-C6-O7 -135°; C5-C6-O8-H21 0°; C5-C9-C10-F11 -62°; hydrogen bond O8-H···O2 1.77 Å | 0.0 |
| 2 | C1-O2-C3-C4 175°; C4-C5-C6-O7 130°; C5-C6-O8-H21 -178°; C5-C9-C10-F11 61° | 0.6 |
| 3 | C1-O2-C3-C4 174°; C4-C5-C6-O7 135°; C5-C6-O8-H21 -178°; C5-C9-C10-F11 -60° | 0.7 |
| 4 | C1-O2-C3-C4 72°; C4-C5-C6-O7 100°; C5-C6-O8-H21 177°; C5-C9-C10-F11 56° | 2.8 |
| 5 | C1-O2-C3-C4 174°; C4-C5-C6-O7 129°; C5-C6-O8-H21 -179°; C5-C9-C10-F11 -63° | 3.2 |

CO[C@@H]1C[C@@H](C(=O)O)[C@@H](C(F)F)C1

| conformer | shape | ΔE (kJ/mol) |
| --- | --- | --- |
| 1 | C1-O2-C3-C4 -169°; C4-C5-C6-O7 89°; C5-C6-O8-H21 177°; C5-C9-C10-F11 -54° | 0.0 |
| 2 | C1-O2-C3-C4 -170°; C4-C5-C6-O7 18°; C5-C6-O8-H21 -177°; C5-C9-C10-F11 -175° | 0.8 |
| 3 | C1-O2-C3-C4 -73°; C4-C5-C6-O7 26°; C5-C6-O8-H21 -176°; C5-C9-C10-F11 -170° | 4.1 |
| 4 | C1-O2-C3-C4 -78°; C4-C5-C6-O7 5°; C5-C6-O8-H21 -180°; C5-C9-C10-F11 -176° | 4.4 |

CO[C@H]1C[C@H](C(=O)O)C[C@@H]1F

| conformer | shape | ΔE (kJ/mol) |
| --- | --- | --- |
| 1 | C1-O2-C3-C4 77°; C4-C5-C6-O7 -120°; C5-C6-O8-H19 -180° | 0.0 |
| 2 | C1-O2-C3-C4 166°; C4-C5-C6-O7 -119°; C5-C6-O8-H19 -179° | 0.1 |
| 3 | C1-O2-C3-C4 80°; C4-C5-C6-O7 -1°; C5-C6-O8-H19 180° | 0.6 |
| 4 | C1-O2-C3-C4 164°; C4-C5-C6-O7 4°; C5-C6-O8-H19 179° | 1.3 |
| 5 | C1-O2-C3-C4 171°; C4-C5-C6-O7 -9°; C5-C6-O8-H19 178° | 5.8 |

CO[C@H]1C[C@@H](C(=O)O)C[C@@H]1F

| conformer | shape | ΔE (kJ/mol) |
| --- | --- | --- |
| 1 | C1-O2-C3-C4 72°; C4-C5-C6-O7 -13°; C5-C6-O8-H19 178° | 0.0 |
| 2 | C1-O2-C3-C4 167°; C4-C5-C6-O7 -129°; C5-C6-O8-H19 -2°; hydrogen bond O8-H···O2 1.81 Å | 6.8 |
| 3 | C1-O2-C3-C4 174°; C4-C5-C6-O7 104°; C5-C6-O8-H19 178° | 9.5 |